A distorted molecule, computed positions (Å) and forces (eV/Å, ±0.009). Atoms in the order of the SMILES, hydrogens last

# C=C(C=O)CO/C=C\N

Energy above the relaxed shape: 5.88 eV

C1: at (0.93, 0.56, -1.16); force (5.71, 1.39, -3.01)
C2: at (0.07, 1.32, -0.68); force (-10.38, 2.85, 3.06)
C3: at (-0.34, 2.83, -0.91); force (9.47, -3.71, -2.02)
O4: at (-1.14, 3.54, -0.51); force (-5.12, 2.34, 1.99)
C5: at (-1.20, 0.63, 0.03); force (-2.14, 16.20, -3.09)
O6: at (-1.08, -0.48, 0.36); force (3.29, -18.40, 3.97)
C7: at (-0.10, -0.91, 1.36); force (-1.99, 3.05, 1.84)
C8: at (0.60, -2.05, 1.50); force (-10.05, 3.26, -14.02)
N9: at (0.66, -2.74, 0.13); force (6.09, -0.58, 7.07)
H10: at (0.96, -0.45, -0.96); force (0.32, -2.10, 0.19)
H11: at (1.76, 1.14, -1.67); force (-0.40, -1.36, 0.07)
H12: at (0.64, 3.24, -1.35); force (-0.94, 0.37, -0.54)
H13: at (-2.21, 0.80, -0.62); force (2.32, -0.21, 1.12)
H14: at (-1.39, 1.29, 0.97); force (0.05, 0.07, -0.95)
H15: at (-0.23, -0.09, 2.12); force (0.73, -1.14, -0.24)
H16: at (1.22, -2.19, 2.12); force (8.15, -2.24, 8.33)
H17: at (-0.04, -2.69, -0.45); force (-4.75, 0.34, -2.95)
H18: at (1.02, -3.66, 0.34); force (-0.38, -0.14, -0.83)